# Bond strengths, calculated (gas phase, 298.15 K, some bonds left out, from a machine-learned potential, ±2 kJ/mol)

## O=C(CS)Nc1cccc(CO)c1

| bond | radicals formed | bond dissociation enthalpy (kJ/mol) |
| --- | --- | --- |
| C-H | O=C(CS)Nc1[c]ccc(CO)c1 + [H] | 475 |
| C-H | O=C(CS)Nc1cc[c]c(CO)c1 + [H] | 474 |
| C-H | O=C(CS)Nc1[c]c(CO)ccc1 + [H] | 474 |
| C-H | O=C(CS)Nc1c[c]cc(CO)c1 + [H] | 471 |
| C-N | [NH]C(=O)CS + OCc1c[c]ccc1 | 469 |
| O-H | [O]Cc1cccc(NC(=O)CS)c1 + [H] | 438 |
| N-H | O=C(CS)[N]c1cccc(CO)c1 + [H] | 416 |
| C-C | O=C(CS)Nc1c[c]ccc1 + [CH2]O | 415 |
| C-H | O=C([CH]S)Nc1cccc(CO)c1 + [H] | 369 |
| S-H | O=C(C[S])Nc1cccc(CO)c1 + [H] | 364 |
| C-N | O=[C]CS + [NH]c1cccc(CO)c1 | 356 |
| C-H | O=C(CS)Nc1cccc([CH]O)c1 + [H] | 348 |
| C-C | O=[C]Nc1cccc(CO)c1 + [CH2]S | 342 |
| C-O | [CH2]c1cccc(NC(=O)CS)c1 + [OH] | 341 |
| C-S | [CH2]C(=O)Nc1cccc(CO)c1 + [SH] | 298 |

## O=C(CS)Nc1cccc(Cl)c1

| bond | radicals formed | bond dissociation enthalpy (kJ/mol) |
| --- | --- | --- |
| C-H | O=C(CS)Nc1cc[c]c(Cl)c1 + [H] | 482 |
| C-H | O=C(CS)Nc1[c]c(Cl)ccc1 + [H] | 482 |
| C-H | O=C(CS)Nc1[c]ccc(Cl)c1 + [H] | 477 |
| C-H | O=C(CS)Nc1c[c]cc(Cl)c1 + [H] | 472 |
| C-N | [NH]C(=O)CS + Clc1c[c]ccc1 | 468 |
| N-H | O=C(CS)[N]c1cccc(Cl)c1 + [H] | 412 |
| C-Cl | O=C(CS)Nc1c[c]ccc1 + [Cl] | 404 |
| C-H | O=C([CH]S)Nc1cccc(Cl)c1 + [H] | 379 |
| S-H | O=C(C[S])Nc1cccc(Cl)c1 + [H] | 364 |
| C-N | O=[C]CS + [NH]c1cccc(Cl)c1 | 357 |
| C-C | O=[C]Nc1cccc(Cl)c1 + [CH2]S | 343 |
| C-S | [CH2]C(=O)Nc1cccc(Cl)c1 + [SH] | 299 |

## O=C(CS)Nc1cccc(S)c1

| bond | radicals formed | bond dissociation enthalpy (kJ/mol) |
| --- | --- | --- |
| C-H | O=C(CS)Nc1[c]ccc(S)c1 + [H] | 477 |
| C-H | O=C(CS)Nc1cc[c]c(S)c1 + [H] | 477 |
| C-H | O=C(CS)Nc1[c]c(S)ccc1 + [H] | 474 |
| C-H | O=C(CS)Nc1c[c]cc(S)c1 + [H] | 473 |
| C-N | [NH]C(=O)CS + Sc1c[c]ccc1 | 470 |
| N-H | O=C(CS)[N]c1cccc(S)c1 + [H] | 416 |
| C-H | O=C([CH]S)Nc1cccc(S)c1 + [H] | 369 |
| C-S | O=C(CS)Nc1c[c]ccc1 + [SH] | 368 |
| S-H | O=C(C[S])Nc1cccc(S)c1 + [H] | 364 |
| C-N | O=[C]CS + [NH]c1cccc(S)c1 | 358 |
| C-C | O=[C]Nc1cccc(S)c1 + [CH2]S | 343 |
| S-H | O=C(CS)Nc1cccc([S])c1 + [H] | 338 |
| C-S | [CH2]C(=O)Nc1cccc(S)c1 + [SH] | 299 |

## O=C(C[N+](=O)[O-])Nc1cccc(Br)c1

| bond | radicals formed | bond dissociation enthalpy (kJ/mol) |
| --- | --- | --- |
| C-H | O=C(C[N+](=O)[O-])Nc1cc[c]c(Br)c1 + [H] | 481 |
| C-H | O=C(C[N+](=O)[O-])Nc1[c]c(Br)ccc1 + [H] | 481 |
| C-H | O=C(C[N+](=O)[O-])Nc1[c]ccc(Br)c1 + [H] | 478 |
| C-H | O=C(C[N+](=O)[O-])Nc1c[c]cc(Br)c1 + [H] | 473 |
| C-N | [NH]C(=O)C[N+](=O)[O-] + Brc1c[c]ccc1 | 471 |
| C-H | O=C([CH][N+](=O)[O-])Nc1cccc(Br)c1 + [H] | 399 |
| C-N | O=[C]C[N+](=O)[O-] + [NH]c1cccc(Br)c1 | 363 |
| C-C | O=[C]Nc1cccc(Br)c1 + [CH2][N+](=O)[O-] | 356 |
| C-Br | O=C(C[N+](=O)[O-])Nc1c[c]ccc1 + [Br] | 342 |
| C-N | [CH2]C(=O)Nc1cccc(Br)c1 + O=[N+][O-] | 227 |